Computed bond dissociation enthalpies (isolated molecules, 298.15 K, some bonds left out, ±0.5 kcal/mol)

CC(O)(O)c1cccs1:

bond,radicals formed,bond dissociation enthalpy (kcal/mol)
C-H,CC(O)(O)c1cc[c]s1 + [H] (hydrogen atom),117.4
C-H,CC(O)(O)c1[c]ccs1 + [H] (hydrogen atom),116.0
C-H,CC(O)(O)c1c[c]cs1 + [H] (hydrogen atom),115.4
O-H,CC([O])(O)c1cccs1 + [H] (hydrogen atom),107.2
C-C,C[C](O)O + [c]1cccs1,105.1
C-H,[CH2]C(O)(O)c1cccs1 + [H] (hydrogen atom),103.1
C-O,C[C](O)c1cccs1 + [OH] (hydroxyl radical),86.1
C-C,[CH3] (methyl radical) + O[C](O)c1cccs1,78.3

CCC(O)O:

bond,radicals formed,bond dissociation enthalpy (kcal/mol)
O-H,CCC([O])O + [H] (hydrogen atom),105.5
C-H,[CH2]CC(O)O + [H] (hydrogen atom),101.2
C-O,CC[CH]O + [OH] (hydroxyl radical),100.4
C-H,C[CH]C(O)O + [H] (hydrogen atom),100.0
C-H,CC[C](O)O + [H] (hydrogen atom),96.1
C-C,[CH3] (methyl radical) + [CH2]C(O)O,91.1
C-C,[CH2]C (ethyl radical) + O[CH]O,90.9

CN(C)C(C)(O)O:

bond,radicals formed,bond dissociation enthalpy (kcal/mol)
O-H,CN(C)C(C)([O])O + [H] (hydrogen atom),106.1
C-H,[CH2]C(O)(O)N(C)C + [H] (hydrogen atom),102.8
C-O,C[C](O)N(C)C + [OH] (hydroxyl radical),100.0
C-H,[CH2]N(C)C(C)(O)O + [H] (hydrogen atom),92.8
C-C,CN(C)[C](O)O + [CH3] (methyl radical),87.3
C-N,C[N]C + C[C](O)O,82.2
C-N,[CH3] (methyl radical) + C[N]C(C)(O)O,79.4

CN(C)C(O)(O)CO:

bond,radicals formed,bond dissociation enthalpy (kcal/mol)
O-H,CN(C)C([O])(O)CO + [H] (hydrogen atom),106.2
O-H,CN(C)C(O)(O)C[O] + [H] (hydrogen atom),106.1
C-O,CN(C)[C](O)CO + [OH] (hydroxyl radical),101.0
C-O,[CH2]C(O)(O)N(C)C + [OH] (hydroxyl radical),97.1
C-H,CN(C)C(O)(O)[CH]O + [H] (hydrogen atom),96.2
C-H,[CH2]N(C)C(O)(O)CO + [H] (hydrogen atom),92.7
C-C,CN(C)[C](O)O + [CH2]O,85.7
C-N,C[N]C + OC[C](O)O,83.7
C-N,[CH3] (methyl radical) + C[N]C(O)(O)CO,80.6

COC(=O)C(C)(O)O:

bond,radicals formed,bond dissociation enthalpy (kcal/mol)
O-H,COC(=O)C(C)([O])O + [H] (hydrogen atom),107.6
C-H,[CH2]C(O)(O)C(=O)OC + [H] (hydrogen atom),103.3
C-O,C[O] (methoxy radical) + CC(O)(O)[C]=O,100.9
C-H,[CH2]OC(=O)C(C)(O)O + [H] (hydrogen atom),100.1
C-C,CO[C]=O + C[C](O)O,88.4
C-O,COC(=O)[C](C)O + [OH] (hydroxyl radical),84.3
C-C,COC(=O)[C](O)O + [CH3] (methyl radical),76.3

COC(=O)CC(C)(O)O:

bond,radicals formed,bond dissociation enthalpy (kcal/mol)
O-H,COC(=O)CC(C)([O])O + [H] (hydrogen atom),109.0
C-H,[CH2]C(O)(O)CC(=O)OC + [H] (hydrogen atom),103.6
C-O,C[O] (methoxy radical) + CC(O)(O)C[C]=O,102.2
C-H,[CH2]OC(=O)CC(C)(O)O + [H] (hydrogen atom),99.9
C-O,COC(=O)C[C](C)O + [OH] (hydroxyl radical),99.7
C-H,COC(=O)[CH]C(C)(O)O + [H] (hydrogen atom),98.0
C-C,CO[C]=O + [CH2]C(C)(O)O,97.4
C-O,[CH3] (methyl radical) + CC(O)(O)CC([O])=O,90.0
C-C,COC(=O)C[C](O)O + [CH3] (methyl radical),88.3
C-C,[CH2]C(=O)OC + C[C](O)O,87.3

COC(=O)CC(O)O:

bond,radicals formed,bond dissociation enthalpy (kcal/mol)
O-H,COC(=O)CC([O])O + [H] (hydrogen atom),108.6
C-O,C[O] (methoxy radical) + O=[C]CC(O)O,102.1
C-H,[CH2]OC(=O)CC(O)O + [H] (hydrogen atom),100.0
C-O,COC(=O)C[CH]O + [OH] (hydroxyl radical),99.3
C-H,COC(=O)[CH]C(O)O + [H] (hydrogen atom),98.5
C-C,CO[C]=O + [CH2]C(O)O,96.7
C-H,COC(=O)C[C](O)O + [H] (hydrogen atom),94.5
C-O,[CH3] (methyl radical) + [O]C(=O)CC(O)O,90.2
C-C,[CH2]C(=O)OC + O[CH]O,89.5

COC(C)(O)O:

bond,radicals formed,bond dissociation enthalpy (kcal/mol)
O-H,COC(C)([O])O + [H] (hydrogen atom),111.3
C-H,[CH2]C(O)(O)OC + [H] (hydrogen atom),104.0
C-O,CO[C](C)O + [OH] (hydroxyl radical),103.0
C-H,[CH2]OC(C)(O)O + [H] (hydrogen atom),97.0
C-O,C[O] (methoxy radical) + C[C](O)O,93.3
C-C,CO[C](O)O + [CH3] (methyl radical),90.5
C-O,[CH3] (methyl radical) + CC([O])(O)O,88.0